Acidities, calculated (isolated molecules, 298.15 K, ±0.02 eV):

NCC1CCSC1

| ion formed | atom | deprotonation enthalpy (eV) |
| --- | --- | --- |
| [NH-]CC1CCSC1 | N | 16.889 |

OCC1CCC1c1ccc(Cl)cc1

| ion formed | atom | deprotonation enthalpy (eV) |
| --- | --- | --- |
| [O-]CC1CCC1c1ccc(Cl)cc1 | O | 15.797 |

C#CC1(C(N)=O)C(NS(=O)(=O)C2CC2)C1(Br)B(O)O[Si](C)(C)C

| ion formed | atom | deprotonation enthalpy (eV) |
| --- | --- | --- |
| C#CC1(C(N)=O)C([N-]S(=O)(=O)C2CC2)C1(Br)B(O)O[Si](C)(C)C | N | 14.367 |
| C#CC1(C(N)=O)C(NS(=O)(=O)C2CC2)C1(Br)B([O-])O[Si](C)(C)C | O | 14.593 |
| [C-]#CC1(C(N)=O)C(NS(=O)(=O)C2CC2)C1(Br)B(O)O[Si](C)(C)C | C | 15.056 |
| C#CC1(C(N)=O)C(NS(=O)(=O)[C-]2CC2)C1(Br)B(O)O[Si](C)(C)C | C | 15.786 |

CC(=O)OCC(C)(C)C(C)(C)C

| ion formed | atom | deprotonation enthalpy (eV) |
| --- | --- | --- |
| [CH2-]C(=O)OCC(C)(C)C(C)(C)C | C | 15.994 |

CS(=O)(=O)OCc1ccc(F)cc1

| ion formed | atom | deprotonation enthalpy (eV) |
| --- | --- | --- |
| [CH2-]S(=O)(=O)OCc1ccc(F)cc1 | C | 15.571 |

OCCCC(Br)CO

| ion formed | atom | deprotonation enthalpy (eV) |
| --- | --- | --- |
| [O-]CC(Br)CCCO | O | 15.145 |
| [O-]CCCC(Br)CO | O | 15.312 |